Calculated electron affinities of radicals (gas phase, 298.15 K, from a machine-learned potential, ±2 kJ/mol):

| radical | anion | electron affinity (kJ/mol) |
| --- | --- | --- |
| C=C[CH]C(=O)CC1CC1 | C=C[CH-]C(=O)CC1CC1 | 181.0 |
| C=CCC(=O)[CH]C1CC1 | C=CCC(=O)[CH-]C1CC1 | 168.5 |